**Calculated conformers (gas phase, atoms numbered as in the SMILES, hydrogens last, machine-learned potential, ±0.004 eV)**

C/C=C/CC(C)(C)C:

{"conformer": "1", "shape": "C2-C3-C4-C5 114°; C3-C4-C5-C6 60°", "relative_energy_ev": 0.000}
{"conformer": "2", "shape": "C2-C3-C4-C5 0°; C3-C4-C5-C6 62°", "relative_energy_ev": 0.168}

C=C[C@@H](N/C=C/c1ccc(N)cc1)C1CC1:

{"conformer": "1", "shape": "C1-C2-C3-N4 135°; C2-C3-N4-C5 -79°; C3-N4-C5-C6 15°; C5-C6-C7-C8 15°; C9-C10-N11-H26 155°", "relative_energy_ev": 0.000}
{"conformer": "2", "shape": "C1-C2-C3-N4 122°; C2-C3-N4-C5 -67°; C3-N4-C5-C6 -145°; C5-C6-C7-C8 -164°; C9-C10-N11-H26 -28°", "relative_energy_ev": 0.001}
{"conformer": "3", "shape": "C1-C2-C3-N4 120°; C2-C3-N4-C5 -179°; C3-N4-C5-C6 142°; C5-C6-C7-C8 -16°; C9-C10-N11-H26 157°", "relative_energy_ev": 0.036}
{"conformer": "4", "shape": "C1-C2-C3-N4 -134°; C2-C3-N4-C5 65°; C3-N4-C5-C6 142°; C5-C6-C7-C8 167°; C9-C10-N11-H26 -27°", "relative_energy_ev": 0.041}
{"conformer": "5", "shape": "C1-C2-C3-N4 -129°; C2-C3-N4-C5 57°; C3-N4-C5-C6 148°; C5-C6-C7-C8 165°; C9-C10-N11-H26 155°", "relative_energy_ev": 0.092}

C=C[C@@H](N/C=C\c1ccc(N)cc1)C1CC1:

{"conformer": "1", "shape": "C1-C2-C3-N4 -135°; C2-C3-N4-C5 64°; C3-N4-C5-C6 148°; C5-C6-C7-C8 35°; C9-C10-N11-H26 27°", "relative_energy_ev": 0.000}
{"conformer": "2", "shape": "C1-C2-C3-N4 116°; C2-C3-N4-C5 -71°; C3-N4-C5-C6 151°; C5-C6-C7-C8 37°; C9-C10-N11-H26 26°", "relative_energy_ev": 0.022}
{"conformer": "3", "shape": "C1-C2-C3-N4 -12°; C2-C3-N4-C5 -75°; C3-N4-C5-C6 -149°; C5-C6-C7-C8 46°; C9-C10-N11-H26 -28°", "relative_energy_ev": 0.031}
{"conformer": "4", "shape": "C1-C2-C3-N4 127°; C2-C3-N4-C5 -73°; C3-N4-C5-C6 -156°; C5-C6-C7-C8 -31°; C9-C10-N11-H26 155°", "relative_energy_ev": 0.033}
{"conformer": "5", "shape": "C1-C2-C3-N4 126°; C2-C3-N4-C5 -60°; C3-N4-C5-C6 -152°; C5-C6-C7-C8 149°; C9-C10-N11-H26 -29°", "relative_energy_ev": 0.034}

COC(=O)N1C[C@@H]1c1ccc([N+](=O)[O-])cc1:

{"conformer": "1", "shape": "C1-O2-C3-O4 1°; O2-C3-N5-C6 -140°; C6-C7-C8-C9 -60°; C10-C11-N12-O13 0°", "relative_energy_ev": 0.000}
{"conformer": "2", "shape": "C1-O2-C3-O4 -2°; O2-C3-N5-C6 67°; C6-C7-C8-C9 127°; C10-C11-N12-O13 179°", "relative_energy_ev": 0.008}

F[C@@H]1CC[C@@H]2CCC[C@@H]21:

{"conformer": "1", "shape": "differs in other angles", "relative_energy_ev": 0.000}
{"conformer": "2", "shape": "differs in other angles", "relative_energy_ev": 0.045}
{"conformer": "3", "shape": "differs in other angles", "relative_energy_ev": 0.053}

COC(=O)CN(C)C=O:

{"conformer": "1", "shape": "C1-O2-C3-O4 -1°; O2-C3-C5-N6 179°; C3-C5-N6-C7 -74°; C5-N6-C8-O9 5°", "relative_energy_ev": 0.000}
{"conformer": "2", "shape": "C1-O2-C3-O4 1°; O2-C3-C5-N6 177°; C3-C5-N6-C7 76°; C5-N6-C8-O9 -6°", "relative_energy_ev": 0.000}
{"conformer": "3", "shape": "C1-O2-C3-O4 1°; O2-C3-C5-N6 -171°; C3-C5-N6-C7 70°; C5-N6-C8-O9 177°", "relative_energy_ev": 0.050}
{"conformer": "4", "shape": "C1-O2-C3-O4 -2°; O2-C3-C5-N6 6°; C3-C5-N6-C7 78°; C5-N6-C8-O9 -3°", "relative_energy_ev": 0.052}
{"conformer": "5", "shape": "C1-O2-C3-O4 0°; O2-C3-C5-N6 27°; C3-C5-N6-C7 68°; C5-N6-C8-O9 174°", "relative_energy_ev": 0.074}